Computed electron affinities of radicals (isolated molecules, 298.15 K, ±1.9 kJ/mol)

{"radical": "N#C[C]1C=CNC=C1", "anion": "N#C[C-]1C=CNC=C1", "electron_affinity_kj_per_mol": 85.9}
{"radical": "N#CC1C=C[N]C=C1", "anion": "N#CC1C=C[N-]C=C1", "electron_affinity_kj_per_mol": 199.4}